# Conformers (computed, gas phase, atoms numbered as in the SMILES, hydrogens last, from a machine-learned potential, ±0.1 kcal/mol)

## O=C(N[C@@H]1CCOC1)O[C@@H]1CO[C@@H]2CCCCC[C@H]21

conformer  shape                                                                    energy above the lowest (kcal/mol)
1          O1-C2-N3-C4 14°; C2-N3-C4-C5 -166°; O1-C2-O9-C10 2°; C2-O9-C10-C11 -71°  0.00
2          O1-C2-N3-C4 14°; C2-N3-C4-C5 -167°; O1-C2-O9-C10 2°; C2-O9-C10-C11 -72°  0.09
3          O1-C2-N3-C4 169°; C2-N3-C4-C5 -78°; O1-C2-O9-C10 3°; C2-O9-C10-C11 -73°  0.86
4          O1-C2-N3-C4 8°; C2-N3-C4-C5 -154°; O1-C2-O9-C10 1°; C2-O9-C10-C11 -73°   1.30
5          O1-C2-N3-C4 7°; C2-N3-C4-C5 -159°; O1-C2-O9-C10 2°; C2-O9-C10-C11 -74°   1.72

## O=C(N[C@@H]1CCOC1)O[C@@H]1CO[C@H]2CCCCC[C@@H]21

conformer  shape                                                                     energy above the lowest (kcal/mol)
1          O1-C2-N3-C4 13°; C2-N3-C4-C5 -158°; O1-C2-O9-C10 0°; C2-O9-C10-C11 -81°   0.00
2          O1-C2-N3-C4 13°; C2-N3-C4-C5 -167°; O1-C2-O9-C10 1°; C2-O9-C10-C11 -160°  0.13
3          O1-C2-N3-C4 12°; C2-N3-C4-C5 -169°; O1-C2-O9-C10 -1°; C2-O9-C10-C11 -78°  0.23
4          O1-C2-N3-C4 6°; C2-N3-C4-C5 -143°; O1-C2-O9-C10 -3°; C2-O9-C10-C11 -80°   1.19
5          O1-C2-N3-C4 6°; C2-N3-C4-C5 -161°; O1-C2-O9-C10 0°; C2-O9-C10-C11 -77°    1.33

## O=C(N[C@@H]1CCOC1)O[C@@H]1CO[C@H]2CCCCC[C@H]21

conformer  shape                                                                      energy above the lowest (kcal/mol)
1          O1-C2-N3-C4 -11°; C2-N3-C4-C5 -74°; O1-C2-O9-C10 -1°; C2-O9-C10-C11 -166°  0.00
2          O1-C2-N3-C4 12°; C2-N3-C4-C5 -162°; O1-C2-O9-C10 1°; C2-O9-C10-C11 -75°    0.76
3          O1-C2-N3-C4 -9°; C2-N3-C4-C5 -83°; O1-C2-O9-C10 2°; C2-O9-C10-C11 -169°    0.93
4          O1-C2-N3-C4 1°; C2-N3-C4-C5 53°; O1-C2-O9-C10 2°; C2-O9-C10-C11 -166°      0.99
5          O1-C2-N3-C4 -9°; C2-N3-C4-C5 -80°; O1-C2-O9-C10 2°; C2-O9-C10-C11 -167°    1.62

## Cc1cc(C(C)(C)CN)n(P(C)C)n1

conformer  shape                                                                          energy above the lowest (kcal/mol)
1          C3-C4-C5-C6 2°; C4-C5-C8-N9 57°; C5-C8-N9-H27 -64°; C4-N10-P11-C12 -128°       0.00
2          C3-C4-C5-C6 121°; C4-C5-C8-N9 -177°; C5-C8-N9-H27 -161°; C4-N10-P11-C12 -131°  0.94
3          C3-C4-C5-C6 110°; C4-C5-C8-N9 -71°; C5-C8-N9-H27 -175°; C4-N10-P11-C12 -134°   1.43
4          C3-C4-C5-C6 120°; C4-C5-C8-N9 179°; C5-C8-N9-H27 -81°; C4-N10-P11-C12 -127°    1.45

## CC(=O)Nc1nnccc1N(C(=O)O)S(=O)(=O)c1ncc[nH]1

conformer  shape                                                                                                                                                                energy above the lowest (kcal/mol)
1          C1-C2-N4-C5 167°; C2-N4-C5-N6 -134°; C9-C10-N11-C12 78°; C10-N11-C12-O13 172°; N11-C12-O14-H29 175°; hydrogen bond N22-H···O13 2.13 Å                                0.00
2          C1-C2-N4-C5 -173°; C2-N4-C5-N6 130°; C9-C10-N11-C12 -75°; C10-N11-C12-O13 -175°; N11-C12-O14-H29 -176°                                                               1.93
3          C1-C2-N4-C5 -9°; C2-N4-C5-N6 -32°; C9-C10-N11-C12 108°; C10-N11-C12-O13 -9°; N11-C12-O14-H29 180°; hydrogen bond N4-H···N19 1.97 Å                                   1.96
4          C1-C2-N4-C5 -15°; C2-N4-C5-N6 -10°; C9-C10-N11-C12 107°; C10-N11-C12-O13 -2°; N11-C12-O14-H29 2°; hydrogen bond N4-H···N19 2.16 Å; hydrogen bond O14-H···O17 1.72 Å  3.29
5          C1-C2-N4-C5 178°; C2-N4-C5-N6 -131°; C9-C10-N11-C12 70°; C10-N11-C12-O13 -10°; N11-C12-O14-H29 179°                                                                  3.51